Calculated bond strengths (isolated molecules, 298.15 K, ±0.5 kcal/mol)

C#CC(SC)n1cc(C(Br)=NO)cn1:

bond: radicals formed, bond dissociation enthalpy (kcal/mol)
- C-S: C#C[CH]n1cc(C(Br)=NO)cn1 + C[S], 54.4
- N-O: C#CC(SC)n1cc(C(=[N])Br)cn1 + [OH], 61.1
- C-N: C#C[CH]SC + ON=C(Br)C1=C[N]N=C1, 71.5
- C-Br: C#CC(SC)n1cc([C]=NO)cn1 + [Br], 74.7
- C-S: C#CC([S])n1cc(C(Br)=NO)cn1 + [CH3], 76.5
- C-H: C#C[C](SC)n1cc(C(Br)=NO)cn1 + [H], 81.1
- O-H: C#CC(SC)n1cc(C(Br)=N[O])cn1 + [H], 86.1
- C-H: C#CC(S[CH2])n1cc(C(Br)=NO)cn1 + [H], 95.4
- C-C: [C]#C + CS[CH]n1cc(C(Br)=NO)cn1, 111.8
- C-H: C#CC(SC)n1cc(C(Br)=NO)[c]n1 + [H], 118.3
- C-H: C#CC(SC)n1[c]c(C(Br)=NO)cn1 + [H], 120.6
- C-C: C#CC(SC)n1c[c]cn1 + ON=[C]Br, 121.2
- C-H: [C]#CC(SC)n1cc(C(Br)=NO)cn1 + [H], 133.6

C=CC=C(N)C(=O)c1ccncc1:

- N-H: C=CC=C([NH])C(=O)c1ccncc1 + [H], 86.7
- C-H: C=[C]C=C(N)C(=O)c1ccncc1 + [H], 90.2
- C-C: C=CC=[C]N + O=[C]c1ccncc1, 95.7
- C-C: C=CC=C(N)[C]=O + [c]1ccncc1, 96.0
- C-N: C=CC=[C]C(=O)c1ccncc1 + [NH2], 102.3
- C-H: C=C[C]=C(N)C(=O)c1ccncc1 + [H], 103.9
- C-H: C=CC=C(N)C(=O)c1c[c]ncc1 + [H], 107.4
- C-H: [CH]=CC=C(N)C(=O)c1ccncc1 + [H], 109.6
- C-H: C=CC=C(N)C(=O)c1[c]cncc1 + [H], 112.5
- C-C: [CH]=C + [CH]=C(N)C(=O)c1ccncc1, 117.6

CCCNc1cccc(C(N)=O)c1:

- C-N: [CH2]CC + [NH]c1cccc(C(N)=O)c1, 74.1
- C-C: [CH2]C + [CH2]Nc1cccc(C(N)=O)c1, 80.3
- N-H: CCC[N]c1cccc(C(N)=O)c1 + [H], 88.7
- C-C: [CH3] + [CH2]CNc1cccc(C(N)=O)c1, 89.9
- C-H: CC[CH]Nc1cccc(C(N)=O)c1 + [H], 91.1
- C-N: CCCNc1cccc([C]=O)c1 + [NH2], 97.9
- C-H: C[CH]CNc1cccc(C(N)=O)c1 + [H], 99.0
- C-C: CCCNc1c[c]ccc1 + N[C]=O, 100.9
- C-N: CCC[NH] + NC(=O)c1c[c]ccc1, 101.3
- C-H: [CH2]CCNc1cccc(C(N)=O)c1 + [H], 101.5
- N-H: CCCNc1cccc(C([NH])=O)c1 + [H], 110.3
- C-H: CCCNc1[c]c(C(N)=O)ccc1 + [H], 111.6
- C-H: CCCNc1cc[c]c(C(N)=O)c1 + [H], 111.9
- C-H: CCCNc1c[c]cc(C(N)=O)c1 + [H], 112.5
- C-H: CCCNc1[c]ccc(C(N)=O)c1 + [H], 112.8

COC(=O)c1ccnc(C(=O)O)c1:

- C-O: [CH3] + [O]C(=O)c1ccnc(C(=O)O)c1, 90.2
- C-H: [CH2]OC(=O)c1ccnc(C(=O)O)c1 + [H], 99.7
- C-C: COC(=O)c1c[c]ncc1 + O=[C]O, 102.4
- C-O: C[O] + O=[C]c1ccnc(C(=O)O)c1, 102.7
- C-C: CO[C]=O + O=C(O)c1c[c]ccn1, 105.9
- C-H: COC(=O)c1c[c]nc(C(=O)O)c1 + [H], 109.7
- O-H: COC(=O)c1ccnc(C([O])=O)c1 + [H], 112.8
- C-O: COC(=O)c1ccnc([C]=O)c1 + [OH], 112.8
- C-H: COC(=O)c1[c]cnc(C(=O)O)c1 + [H], 115.8
- C-H: COC(=O)c1[c]c(C(=O)O)ncc1 + [H], 117.0

CCC(O)(C#N)NC(C)=O:

- C-C: [CH2]C + CC(=O)N[C](O)C#N, 76.4
- C-N: CC[C](O)C#N + CC([NH])=O, 86.3
- C-O: CC[C](C#N)NC(C)=O + [OH], 86.5
- C-C: CCC(O)(C#N)N[C]=O + [CH3], 91.1
- C-C: [CH3] + [CH2]C(O)(C#N)NC(C)=O, 93.7
- C-N: CCC([NH])(O)C#N + C[C]=O, 98.2
- C-H: [CH2]C(=O)NC(O)(C#N)CC + [H], 99.1
- C-H: [CH2]CC(O)(C#N)NC(C)=O + [H], 101.4
- C-H: C[CH]C(O)(C#N)NC(C)=O + [H], 101.6
- C-C: CC[C](O)NC(C)=O + [C]#N, 107.9
- N-H: CCC(O)(C#N)[N]C(C)=O + [H], 111.2
- O-H: CCC([O])(C#N)NC(C)=O + [H], 113.7

CS(=O)(=O)c1cc(O)n[nH]1:

- C-S: [CH3] + O=[S](=O)c1cc(O)n[nH]1, 73.4
- C-S: C[S](=O)=O + Oc1c[c][nH]n1, 86.8
- O-H: CS(=O)(=O)c1cc([O])n[nH]1 + [H], 90.1
- N-H: CS(=O)(=O)C1=CC(O)=N[N]1 + [H], 100.4
- C-H: [CH2]S(=O)(=O)c1cc(O)n[nH]1 + [H], 104.2
- C-O: CS(=O)(=O)c1c[c]n[nH]1 + [OH], 118.0
- C-H: CS(=O)(=O)c1[c]c(O)n[nH]1 + [H], 123.0

[N-]=[N+]=NCC(=O)CC=O:

- C-N: [N]=[N+]=[N-] + [CH2]C(=O)CC=O, 64.6
- C-C: [CH2]N=[N+]=[N-] + O=[C]CC=O, 74.7
- C-C: [N-]=[N+]=NC[C]=O + [CH2]C=O, 75.9
- C-C: [CH2]C(=O)CN=[N+]=[N-] + [CH]=O, 76.6
- C-H: [N-]=[N+]=N[CH]C(=O)CC=O + [H], 81.0
- C-H: [N-]=[N+]=NCC(=O)C[C]=O + [H], 89.7
- C-H: [N-]=[N+]=NCC(=O)[CH]C=O + [H], 91.0

C=Cc1cnnnc1OCC:

- C-O: C=Cc1cnnnc1[O] + [CH2]C, 78.2
- C-C: [CH2]Oc1nnncc1C=C + [CH3], 91.3
- C-H: C=Cc1cnnnc1O[CH]C + [H], 98.4
- C-H: C=[C]c1cnnnc1OCC + [H], 102.2
- C-H: [CH2]COc1nnncc1C=C + [H], 103.4
- C-O: C=Cc1[c]nnnc1 + CC[O], 104.6
- C-H: C=Cc1[c]nnnc1OCC + [H], 108.3
- C-H: [CH]=Cc1cnnnc1OCC + [H], 111.7
- C-C: [CH]=C + CCOc1[c]cnnn1, 116.7